# Reaction energies (calculated, gas phase, 298.15 K, from a machine-learned potential, ±0.7 kcal/mol)

reaction: reaction enthalpy (kcal/mol); Gibbs energy of reaction (kcal/mol); log10 K
O=Cc1cc(C(F)(F)F)n[nH]1 + ClCl (chlorine) = O=Cc1[nH]nc(C(F)(F)F)c1Cl + Cl (hydrogen chloride): -23.5; -22.9; 16.8